Conformers (calculated, isolated molecules, atoms numbered as in the SMILES, hydrogens last, machine-learned potential, ±0.1 kcal/mol)

**C=C(/C=C\c1ccc(N)cc1)CC**

conformer	shape	ΔE (kcal/mol)
1	C1-C2-C3-C4 -157°; C3-C4-C5-C6 -137°; C7-C8-N9-H20 -157°; C1-C2-C12-C13 -118°	0.00
2	C1-C2-C3-C4 -159°; C3-C4-C5-C6 -136°; C7-C8-N9-H20 156°; C1-C2-C12-C13 -117°	0.04
3	C1-C2-C3-C4 46°; C3-C4-C5-C6 -144°; C7-C8-N9-H20 27°; C1-C2-C12-C13 -117°	0.38
4	C1-C2-C3-C4 -50°; C3-C4-C5-C6 147°; C7-C8-N9-H20 -156°; C1-C2-C12-C13 -1°	0.70
5	C1-C2-C3-C4 180°; C3-C4-C5-C6 -92°; C7-C8-N9-H20 27°; C1-C2-C12-C13 0°	0.99

**C=C(/C=C/c1ccc(N)cc1)CC(=O)O**

conformer	shape	ΔE (kcal/mol)
1	C1-C2-C3-C4 178°; C3-C4-C5-C6 5°; C7-C8-N9-H22 157°; C1-C2-C12-C13 115°; C2-C12-C13-O14 126°	0.00
2	C1-C2-C3-C4 -179°; C3-C4-C5-C6 1°; C7-C8-N9-H22 -26°; C1-C2-C12-C13 -110°; C2-C12-C13-O14 38°	0.62
3	C1-C2-C3-C4 -179°; C3-C4-C5-C6 -5°; C7-C8-N9-H22 157°; C1-C2-C12-C13 -6°; C2-C12-C13-O14 89°	1.23
4	C1-C2-C3-C4 176°; C3-C4-C5-C6 -7°; C7-C8-N9-H22 -158°; C1-C2-C12-C13 -107°; C2-C12-C13-O14 -141°	2.06
5	C1-C2-C3-C4 -36°; C3-C4-C5-C6 -13°; C7-C8-N9-H22 -157°; C1-C2-C12-C13 -116°; C2-C12-C13-O14 0°	2.91

**C=C(/C=C/c1ccc(N)cc1)CCO**

conformer	shape	ΔE (kcal/mol)
1	C1-C2-C3-C4 179°; C3-C4-C5-C6 -177°; C7-C8-N9-H21 156°; C1-C2-C12-C13 99°; C2-C12-C13-O14 -63°	0.00
2	C1-C2-C3-C4 -177°; C3-C4-C5-C6 5°; C7-C8-N9-H21 -27°; C1-C2-C12-C13 -102°; C2-C12-C13-O14 -174°	1.49
3	C1-C2-C3-C4 -178°; C3-C4-C5-C6 180°; C7-C8-N9-H21 26°; C1-C2-C12-C13 -101°; C2-C12-C13-O14 -175°	1.50
4	C1-C2-C3-C4 -180°; C3-C4-C5-C6 -177°; C7-C8-N9-H21 -26°; C1-C2-C12-C13 0°; C2-C12-C13-O14 179°	2.00
5	C1-C2-C3-C4 -179°; C3-C4-C5-C6 178°; C7-C8-N9-H21 156°; C1-C2-C12-C13 -1°; C2-C12-C13-O14 178°	2.16